## Conformers of NC(=O)[C@H]1CCC[C@](N)(C=O)S1, calculated (isolated molecules, atoms numbered as in the SMILES, hydrogens last, from a machine-learned potential, ±0.1 kcal/mol)

conformer	shape	ΔE (kcal/mol)
1	H13-N1-C2-O3 -176°; N1-C2-C4-C5 -93°; C7-C8-N9-H22 -49°; C7-C8-C10-O11 129°; C2 on C4 axial; N9 on C8 axial; C10 on C8 equatorial; hydrogen bond N1-H···N9 1.97 Å	0.00
2	H13-N1-C2-O3 -13°; N1-C2-C4-C5 -168°; C7-C8-N9-H22 -47°; C7-C8-C10-O11 126°; C2 on C4 axial; N9 on C8 axial; C10 on C8 equatorial	1.13
3	H13-N1-C2-O3 -7°; N1-C2-C4-C5 -179°; C7-C8-N9-H22 170°; C7-C8-C10-O11 -116°; C2 on C4 axial; N9 on C8 axial; C10 on C8 equatorial	1.39
4	H13-N1-C2-O3 4°; N1-C2-C4-C5 -83°; C7-C8-N9-H22 179°; C7-C8-C10-O11 -18°; C2 on C4 equatorial; N9 on C8 equatorial; C10 on C8 axial	1.90
5	H13-N1-C2-O3 4°; N1-C2-C4-C5 -88°; C7-C8-N9-H22 174°; C7-C8-C10-O11 -104°; C2 on C4 equatorial; N9 on C8 equatorial; C10 on C8 axial	3.22